Conformers of CSC/C=N\CS, calculated (isolated molecules, atoms numbered as in the SMILES, hydrogens last, from a machine-learned potential, ±0.1 kcal/mol)

conformer: shape | relative energy (kcal/mol)
- 1: C1-S2-C3-C4 66°; S2-C3-C4-N5 -114°; C4-N5-C6-S7 -79°; N5-C6-S7-H16 -56° | 0.00
- 2: C1-S2-C3-C4 -65°; S2-C3-C4-N5 133°; C4-N5-C6-S7 -89°; N5-C6-S7-H16 -55° | 0.20
- 3: C1-S2-C3-C4 -64°; S2-C3-C4-N5 114°; C4-N5-C6-S7 91°; N5-C6-S7-H16 -67° | 0.86
- 4: C1-S2-C3-C4 60°; S2-C3-C4-N5 81°; C4-N5-C6-S7 85°; N5-C6-S7-H16 56° | 1.21